Calculated bond strengths (gas phase, 298.15 K, ±0.02 eV):

O=[N+]([O-])CCF

bond: radicals formed | bond dissociation enthalpy (eV)
C-N: O=[N+][O-] + [CH2]CF | 2.612
C-C: [CH2][N+](=O)[O-] + [CH2]F | 3.929
C-H: O=[N+]([O-])C[CH]F + [H] | 4.319
C-H: O=[N+]([O-])[CH]CF + [H] | 4.352
C-F: [CH2]C[N+](=O)[O-] + [F] | 4.847

CN(CS(C)(=O)=O)C(=O)CC(F)(F)F

C-S: [CH2]N(C)C(=O)CC(F)(F)F + C[S](=O)=O | 2.818
C-S: CN(C[S](=O)=O)C(=O)CC(F)(F)F + [CH3] | 3.110
C-C: CN([C]=O)CS(C)(=O)=O + [CH2]C(F)(F)F | 3.739
C-N: C[N]CS(C)(=O)=O + O=[C]CC(F)(F)F | 3.992
C-N: [CH3] + CS(=O)(=O)C[N]C(=O)CC(F)(F)F | 3.995
C-N: C[N]C(=O)CC(F)(F)F + [CH2]S(C)(=O)=O | 4.025
C-C: [CH2]C(=O)N(C)CS(C)(=O)=O + F[C](F)F | 4.055
C-H: [CH2]N(CS(C)(=O)=O)C(=O)CC(F)(F)F + [H] | 4.126
C-H: CN([CH]S(C)(=O)=O)C(=O)CC(F)(F)F + [H] | 4.247
C-H: CN(CS(C)(=O)=O)C(=O)[CH]C(F)(F)F + [H] | 4.354
C-H: [CH2]S(=O)(=O)CN(C)C(=O)CC(F)(F)F + [H] | 4.531
C-F: CN(CS(C)(=O)=O)C(=O)C[C](F)F + [F] | 5.473